**Bond strengths, calculated (isolated molecules, 298.15 K, machine-learned potential, ±0.5 kcal/mol)**

O=CCN=CCS:

bond	radicals formed	bond dissociation enthalpy (kcal/mol)
C-C	[CH]=O + [CH2]N=CCS	70.1
C-N	[CH2]C=O + [N]=CCS	67.7
C-C	[CH]=NCC=O + [CH2]S	84.9
C-S	[CH2]C=NCC=O + [SH]	63.5
C-H	O=[C]CN=CCS + [H]	89.6
C-H	O=C[CH]N=CCS + [H]	80.4
C-H	O=CCN=[C]CS + [H]	98.6
C-H	O=CCN=C[CH]S + [H]	84.3
S-H	O=CCN=CC[S] + [H]	87.7

O=CCN=CC[N+](=O)[O-]:

bond	radicals formed	bond dissociation enthalpy (kcal/mol)
C-C	[CH]=O + [CH2]N=CC[N+](=O)[O-]	69.3
C-N	[CH2]C=O + [N]=CC[N+](=O)[O-]	68.3
C-C	[CH]=NCC=O + [CH2][N+](=O)[O-]	88.1
C-H	O=[C]CN=CC[N+](=O)[O-] + [H]	89.7
C-H	O=C[CH]N=CC[N+](=O)[O-] + [H]	81.0
C-H	O=CCN=[C]C[N+](=O)[O-] + [H]	98.9
C-H	O=CCN=C[CH][N+](=O)[O-] + [H]	88.9
C-N	[CH2]C=NCC=O + O=[N+][O-]	46.7

O=[N+]([O-])CC=NCC(F)(F)F:

bond	radicals formed	bond dissociation enthalpy (kcal/mol)
C-C	[CH2][N+](=O)[O-] + [CH]=NCC(F)(F)F	88.6
C-N	[N]=CC[N+](=O)[O-] + [CH2]C(F)(F)F	77.5
C-C	[CH2]N=CC[N+](=O)[O-] + F[C](F)F	86.1
C-F	O=[N+]([O-])CC=NC[C](F)F + [F]	127.2
C-H	O=[N+]([O-])[CH]C=NCC(F)(F)F + [H]	89.3
C-H	O=[N+]([O-])C[C]=NCC(F)(F)F + [H]	99.7
C-H	O=[N+]([O-])CC=N[CH]C(F)(F)F + [H]	90.7
C-N	O=[N+][O-] + [CH2]C=NCC(F)(F)F	47.1

O=[N+]([O-])CC=NCC1CC1:

bond	radicals formed	bond dissociation enthalpy (kcal/mol)
C-C	[CH2][N+](=O)[O-] + [CH]=NCC1CC1	88.3
C-N	[N]=CC[N+](=O)[O-] + [CH2]C1CC1	75.2
C-C	[CH2]N=CC[N+](=O)[O-] + [CH]1CC1	87.1
C-H	O=[N+]([O-])[CH]C=NCC1CC1 + [H]	88.3
C-H	O=[N+]([O-])C[C]=NCC1CC1 + [H]	98.5
C-H	O=[N+]([O-])CC=N[CH]C1CC1 + [H]	82.8
C-H	O=[N+]([O-])CC=NC[C]1CC1 + [H]	107.7
C-H	O=[N+]([O-])CC=NCC1[CH]C1 + [H]	108.9
C-N	O=[N+][O-] + [CH2]C=NCC1CC1	48.2

O=[N+]([O-])CC=NCF:

bond	radicals formed	bond dissociation enthalpy (kcal/mol)
C-C	[CH2][N+](=O)[O-] + [CH]=NCF	90.4
C-N	[N]=CC[N+](=O)[O-] + [CH2]F	82.5
C-F	[CH2]N=CC[N+](=O)[O-] + [F]	103.7
C-H	O=[N+]([O-])[CH]C=NCF + [H]	88.6
C-H	O=[N+]([O-])C[C]=NCF + [H]	101.8
C-H	O=[N+]([O-])CC=N[CH]F + [H]	84.8
C-N	O=[N+][O-] + [CH2]C=NCF	47.2

O=[N+]([O-])CC=NCc1ccccc1:

bond	radicals formed	bond dissociation enthalpy (kcal/mol)
C-C	[CH2][N+](=O)[O-] + [CH]=NCc1ccccc1	88.6
C-N	[N]=CC[N+](=O)[O-] + [CH2]c1ccccc1	64.7
C-C	[CH2]N=CC[N+](=O)[O-] + [c]1ccccc1	90.0
C-H	O=[N+]([O-])[CH]C=NCc1ccccc1 + [H]	88.3
C-H	O=[N+]([O-])C[C]=NCc1ccccc1 + [H]	98.8
C-H	O=[N+]([O-])CC=N[CH]c1ccccc1 + [H]	76.9
C-H	O=[N+]([O-])CC=NCc1[c]cccc1 + [H]	112.7
C-H	O=[N+]([O-])CC=NCc1c[c]ccc1 + [H]	112.7
C-H	O=[N+]([O-])CC=NCc1cc[c]cc1 + [H]	112.9
C-N	O=[N+][O-] + [CH2]C=NCc1ccccc1	47.9

O=[N+]([O-])CN=CCC(F)(F)F:

bond	radicals formed	bond dissociation enthalpy (kcal/mol)
C-N	[CH2][N+](=O)[O-] + [N]=CCC(F)(F)F	74.1
C-C	[CH]=NC[N+](=O)[O-] + [CH2]C(F)(F)F	93.0
C-C	[CH2]C=NC[N+](=O)[O-] + F[C](F)F	88.2
C-F	O=[N+]([O-])CN=CC[C](F)F + [F]	127.3
C-H	O=[N+]([O-])[CH]N=CCC(F)(F)F + [H]	87.1
C-H	O=[N+]([O-])CN=[C]CC(F)(F)F + [H]	99.3
C-H	O=[N+]([O-])CN=C[CH]C(F)(F)F + [H]	93.3
C-N	O=[N+][O-] + [CH2]N=CCC(F)(F)F	46.4

O=[N+]([O-])CN=CCS:

bond	radicals formed	bond dissociation enthalpy (kcal/mol)
C-N	[CH2][N+](=O)[O-] + [N]=CCS	74.5
C-C	[CH]=NC[N+](=O)[O-] + [CH2]S	86.3
C-S	[CH2]C=NC[N+](=O)[O-] + [SH]	64.3
C-H	O=[N+]([O-])[CH]N=CCS + [H]	87.8
C-H	O=[N+]([O-])CN=[C]CS + [H]	99.7
C-H	O=[N+]([O-])CN=C[CH]S + [H]	84.0
S-H	O=[N+]([O-])CN=CC[S] + [H]	88.1
C-N	O=[N+][O-] + [CH2]N=CCS	47.3